Computed conformers of C[C@H](CNC(=O)[C@@H]1CCCNC1)[C@H]1Cc2ccc(Cl)cc2S[C@H]1C (gas phase, atoms numbered as in the SMILES, hydrogens last, machine-learned potential, ±0.4 kJ/mol)

{"conformer": "1", "shape": "C1-C2-C3-N4 -73°; C2-C3-N4-C5 -111°; C3-N4-C5-O6 -8°; N4-C5-C7-C8 -108°; C1-C2-C13-C14 -177°; C5 on C7 equatorial", "delta_e_kj_per_mol": 0.0}
{"conformer": "2", "shape": "C1-C2-C3-N4 56°; C2-C3-N4-C5 -101°; C3-N4-C5-O6 -3°; N4-C5-C7-C8 -79°; C1-C2-C13-C14 -68°; C5 on C7 axial; hydrogen bond N11-H···O6 2.28 Å", "delta_e_kj_per_mol": 18.1}
{"conformer": "3", "shape": "C1-C2-C3-N4 65°; C2-C3-N4-C5 -102°; C3-N4-C5-O6 -1°; N4-C5-C7-C8 -117°; C1-C2-C13-C14 62°; C5 on C7 equatorial", "delta_e_kj_per_mol": 20.9}
{"conformer": "4", "shape": "C1-C2-C3-N4 -68°; C2-C3-N4-C5 -140°; C3-N4-C5-O6 -174°; N4-C5-C7-C8 -82°; C1-C2-C13-C14 178°; C5 on C7 equatorial", "delta_e_kj_per_mol": 22.0}
{"conformer": "5", "shape": "C1-C2-C3-N4 62°; C2-C3-N4-C5 76°; C3-N4-C5-O6 2°; N4-C5-C7-C8 64°; C1-C2-C13-C14 -65°; C5 on C7 equatorial", "delta_e_kj_per_mol": 25.4}